Calculated positions (Å) and forces (eV/Å, ±0.009), distorted molecules. Atoms in the order of the SMILES, hydrogens last

N#C[C@@](O)(CCCl)C(F)F

Energy above the relaxed shape: 1.720 eV

16
positions, forces
N 1.849 2.036 -0.295 -3.057 -5.100 1.426
C 1.265 0.995 -0.031 3.805 4.850 -1.930
C 0.601 -0.295 0.211 -4.427 5.041 3.336
O 0.526 -0.425 1.659 2.667 -2.759 -1.773
C -0.905 -0.092 -0.344 3.760 -6.118 -1.126
C -1.584 1.067 -0.042 -0.592 6.998 -2.085
Cl -1.885 1.467 1.587 -0.703 -0.097 2.203
C 1.265 -1.422 -0.320 3.942 -2.328 -3.114
F 0.511 -2.513 -0.269 -0.004 -0.234 0.215
F 1.521 -1.178 -1.731 -0.591 -0.231 2.154
H -0.082 0.135 2.064 -1.730 1.679 0.424
H -1.412 -1.005 0.018 0.005 0.433 0.003
H -0.751 -0.290 -1.418 -0.547 0.603 0.133
H -1.057 2.072 -0.383 -0.374 -2.233 0.222
H -2.486 1.181 -0.629 -0.542 -0.498 0.235
H 2.311 -1.585 0.109 -1.613 -0.004 -0.326

OB(O)/C=C/C=C/C=C/S

Energy above the relaxed shape: 3.367 eV

19
positions, forces
O 1.061 -3.562 -1.044 -0.405 2.849 -0.735
B 1.060 -2.534 -2.123 2.073 -10.347 0.784
O 1.366 -3.036 -3.350 -0.075 1.553 -1.068
C 0.770 -1.266 -1.725 -3.371 9.404 -3.373
C 0.240 -0.739 -0.626 2.394 -3.861 2.635
C -0.009 0.574 -0.323 -2.663 0.246 4.121
C -0.500 0.928 0.960 2.357 0.776 -4.734
C -0.713 2.275 1.216 -2.466 0.310 6.355
C -1.105 2.561 2.580 0.065 3.642 -4.067
S -1.714 4.440 2.914 1.320 -3.521 2.161
H 1.353 -4.412 -1.310 0.288 -0.922 -0.479
H 1.697 -3.913 -3.512 -0.151 -0.108 0.536
H 0.507 -0.469 -2.618 1.337 -1.865 1.561
H 0.380 -1.482 0.223 -0.814 1.153 -0.426
H -0.106 1.306 -1.037 0.208 1.491 -1.783
H -0.461 0.337 1.791 -0.014 -2.028 1.668
H -0.902 3.029 0.531 0.234 1.163 -1.465
H -1.141 1.922 3.421 0.076 -0.591 0.530
H -1.522 4.210 4.340 -0.395 0.659 -2.222

CCCOC(=O)Cc1cccs1

Energy above the relaxed shape: 7.590 eV

24
positions, forces
C -1.855 0.701 -1.279 4.157 -2.057 2.137
C -1.556 1.789 -0.319 2.038 5.800 -0.626
C -1.706 1.687 1.129 -5.475 -11.809 -6.945
O -0.799 0.396 1.323 -11.891 -0.303 -1.748
C 0.205 0.757 1.773 12.163 -4.277 0.668
O 0.816 1.756 1.741 0.731 4.325 1.279
C 1.172 -0.660 1.735 -1.238 1.734 5.866
C 1.482 -1.302 0.558 -6.667 -4.001 3.178
C 2.252 -0.956 -0.353 6.607 7.647 -1.377
C 2.121 -1.411 -1.568 -2.958 -7.934 -4.655
C 1.156 -2.628 -1.421 2.773 3.398 -3.279
S 0.200 -2.704 -0.105 2.174 2.280 2.393
H -1.642 1.069 -2.211 0.719 1.001 -2.362
H -2.831 0.335 -1.382 -1.314 -0.888 0.818
H -0.959 -0.046 -1.052 -2.527 0.513 -0.815
H -0.468 2.303 -0.390 -1.977 -1.673 -0.671
H -2.155 2.658 -0.613 -0.250 0.210 0.032
H -2.794 1.143 1.217 2.378 1.397 0.569
H -1.580 2.300 1.803 1.877 6.449 6.094
H 2.086 -0.360 2.208 0.729 0.609 0.094
H 0.795 -1.344 2.513 -0.366 0.057 -0.399
H 2.932 0.047 -0.215 -1.496 -2.600 0.135
H 2.773 -1.464 -2.440 -0.109 0.580 0.460
H 1.036 -3.353 -2.181 -0.081 -0.463 -0.845

CC(=O)Oc1ccc(B(O)O)s1

Energy above the relaxed shape: 0.251 eV

19
positions, forces
C 2.673 2.811 -1.538 -0.944 2.715 0.487
C 1.436 2.181 -0.998 0.001 -0.109 -0.231
O 0.379 2.712 -0.803 -0.015 -0.052 0.129
O 1.688 0.873 -0.787 -0.818 -1.470 0.600
C 0.693 0.011 -0.286 -0.108 1.931 0.077
C 0.926 -1.287 -0.004 2.421 -0.824 -0.924
C -0.174 -1.952 0.510 -1.174 -0.283 0.242
C -1.287 -1.136 0.632 0.978 0.087 0.115
B -2.657 -1.475 1.193 -1.136 -0.299 0.537
O -3.619 -0.510 1.204 -0.805 -0.108 0.240
O -3.005 -2.698 1.720 1.348 -0.791 -0.276
S -0.906 0.492 0.185 0.132 -0.305 -0.415
H 2.403 3.903 -1.717 0.476 -1.440 0.017
H 2.984 2.348 -2.440 0.331 -0.434 -0.659
H 3.457 2.807 -0.794 0.233 -0.271 0.072
H 1.901 -1.746 -0.246 -0.716 0.263 0.295
H -0.161 -3.013 0.758 -0.044 0.306 -0.073
H -4.471 -0.819 1.574 0.939 0.225 -0.339
H -2.258 -3.341 1.679 -1.101 0.859 0.104

O=C1NC(=O)[C@@H](c2ccc(F)cc2)[C@H]1CF

Energy above the relaxed shape: 0.289 eV

25
positions, forces
O 2.678 -2.195 2.213 -0.039 0.019 -0.010
C 1.667 -1.618 1.901 0.057 -0.024 0.011
N 0.793 -0.996 2.767 -0.013 0.011 -0.002
C -0.302 -0.403 2.157 0.021 -0.041 0.010
O -1.111 0.289 2.715 -0.009 0.010 0.002
C -0.297 -0.863 0.703 0.064 0.052 0.151
C -0.814 0.125 -0.305 -0.503 -1.299 -0.935
C -1.403 -0.442 -1.489 0.679 6.882 0.800
C -1.835 0.508 -2.472 0.217 -1.587 0.580
C -1.690 1.868 -2.267 0.090 -0.235 0.217
F -2.114 2.715 -3.217 -0.005 -0.047 -0.006
C -1.130 2.383 -1.112 -0.021 0.025 -0.036
C -0.691 1.502 -0.131 -0.118 -0.153 -0.234
C 1.142 -1.387 0.491 0.005 -0.030 -0.014
C 2.075 -0.421 -0.209 -0.005 0.025 -0.034
F 2.172 0.740 0.547 0.005 0.012 0.007
H 0.978 -0.905 3.753 0.004 -0.002 0.017
H -0.964 -1.731 0.697 0.007 0.014 0.020
H -1.508 -1.424 -1.620 -0.399 -3.670 -0.484
H -2.287 0.146 -3.383 -0.043 0.124 -0.098
H -1.047 3.453 -0.989 0.003 -0.017 0.003
H -0.256 1.897 0.775 -0.004 -0.058 -0.012
H 1.166 -2.329 -0.059 -0.003 0.015 0.013
H 3.071 -0.850 -0.289 0.004 -0.011 0.008
H 1.695 -0.147 -1.192 0.006 -0.014 0.023

COc1ccc(/C(=C/OC(F)(F)F)C2CC2)cc1

Energy above the relaxed shape: 2.006 eV

31
positions, forces
C -4.135 2.945 1.367 1.647 -3.252 -1.890
O -2.799 3.288 1.008 0.589 -0.689 -0.347
C -1.946 2.255 0.629 -0.071 2.081 -0.002
C -2.283 0.930 0.529 -1.315 -2.641 1.757
C -1.315 -0.072 0.295 1.081 2.910 -1.425
C -0.016 0.390 -0.114 -1.292 -2.863 0.617
C 0.971 -0.681 -0.507 -0.963 1.529 0.020
C 0.523 -1.677 -1.251 2.834 -1.497 -0.055
O 1.582 -2.645 -1.671 -0.750 2.082 1.629
C 1.087 -3.743 -2.131 0.902 1.139 -6.887
F 2.016 -4.579 -2.594 0.280 0.202 1.135
F 0.225 -4.327 -1.473 -2.686 -2.351 3.224
F 0.383 -3.422 -3.378 0.465 -0.111 1.214
C 2.393 -0.454 -0.215 -0.210 1.300 -3.724
C 2.799 -0.052 1.092 0.171 4.762 4.684
C 3.162 -1.335 0.630 -2.483 -4.666 1.382
C 0.287 1.731 -0.079 -2.213 0.124 0.741
C -0.651 2.688 0.303 -0.634 -2.810 -0.176
H -4.085 2.313 2.242 -0.307 -0.357 0.268
H -4.581 3.827 1.609 -1.471 2.239 0.292
H -4.594 2.362 0.492 0.174 1.023 1.328
H -3.251 0.515 0.940 0.917 0.948 -0.794
H -1.585 -1.101 0.225 -0.075 -0.440 0.298
H -0.455 -1.904 -1.569 -0.716 -0.170 -0.439
H 2.915 0.021 -1.071 -0.263 -0.415 0.563
H 3.660 0.680 1.249 -1.380 -0.887 -0.526
H 1.999 0.137 1.886 1.158 -0.619 -1.194
H 4.138 -1.509 0.412 2.506 -0.664 -0.610
H 2.562 -2.226 1.020 1.192 1.243 -0.528
H 1.226 2.034 -0.326 2.510 0.811 -0.667
H -0.402 3.684 0.352 0.402 2.040 0.116